Conformers (calculated, gas phase, atoms numbered as in the SMILES, hydrogens last, ±0.1 kcal/mol)

C=C(C)/C=N\OC(=O)Cc1ccc(OC)cc1

conformer: shape | relative energy (kcal/mol)
1: C1-C2-C4-N5 -177°; C4-N5-O6-C7 -164°; N5-O6-C7-O8 5°; O6-C7-C9-C10 -50°; C7-C9-C10-C11 -60° | 0.00
2: C1-C2-C4-N5 176°; C4-N5-O6-C7 163°; N5-O6-C7-O8 -5°; O6-C7-C9-C10 70°; C7-C9-C10-C11 -119° | 0.17
3: C1-C2-C4-N5 178°; C4-N5-O6-C7 172°; N5-O6-C7-O8 176°; O6-C7-C9-C10 -76°; C7-C9-C10-C11 -64° | 0.21
4: C1-C2-C4-N5 178°; C4-N5-O6-C7 176°; N5-O6-C7-O8 178°; O6-C7-C9-C10 -81°; C7-C9-C10-C11 -67° | 0.31

C=C[C@H](N/C=C\c1ccc(F)cc1)C(=C)C

1: C1-C2-C3-N4 13°; C2-C3-N4-C5 177°; C3-N4-C5-C6 -155°; C5-C6-C7-C8 148°; C2-C3-C14-C15 -108° | 0.00
2: C1-C2-C3-N4 -124°; C2-C3-N4-C5 176°; C3-N4-C5-C6 -155°; C5-C6-C7-C8 -33°; C2-C3-C14-C15 -115° | 0.49
3: C1-C2-C3-N4 12°; C2-C3-N4-C5 73°; C3-N4-C5-C6 155°; C5-C6-C7-C8 -148°; C2-C3-C14-C15 -113° | 0.78
4: C1-C2-C3-N4 -128°; C2-C3-N4-C5 63°; C3-N4-C5-C6 153°; C5-C6-C7-C8 32°; C2-C3-C14-C15 -124° | 0.80
5: C1-C2-C3-N4 -122°; C2-C3-N4-C5 179°; C3-N4-C5-C6 -151°; C5-C6-C7-C8 45°; C2-C3-C14-C15 -115° | 1.71

OCCc1cc2cccnc2cn1

1: H14-O1-C2-C3 49°; O1-C2-C3-C4 -72°; C2-C3-C4-C5 -132°; hydrogen bond O1-H···N13 2.03 Å | 0.00
2: H14-O1-C2-C3 -64°; O1-C2-C3-C4 65°; C2-C3-C4-C5 -103° | 1.66
3: H14-O1-C2-C3 -170°; O1-C2-C3-C4 67°; C2-C3-C4-C5 -110° | 2.28
4: H14-O1-C2-C3 71°; O1-C2-C3-C4 -178°; C2-C3-C4-C5 -106° | 2.69
5: H14-O1-C2-C3 175°; O1-C2-C3-C4 -177°; C2-C3-C4-C5 -112° | 2.82

CC[C@H]1C[C@@H](CN)[C@H]([C@H](N)CCc2cnc3nnsc3n2)[C@H](C)S1

1: C1-C2-C3-C4 67°; C4-C5-C6-N7 -59°; C5-C6-N7-H36 77°; C5-C8-C9-N10 -57°; C8-C9-N10-H40 57°; C2 on C3 equatorial; C6 on C5 equatorial; C9 on C8 equatorial; C23 on C22 axial | 0.00
2: C1-C2-C3-C4 175°; C4-C5-C6-N7 -147°; C5-C6-N7-H36 73°; C5-C8-C9-N10 -56°; C8-C9-N10-H40 -167°; C2 on C3 equatorial; C6 on C5 equatorial; C9 on C8 equatorial; C23 on C22 axial; hydrogen bond N10-H···N7 2.17 Å | 0.24
3: C1-C2-C3-C4 175°; C4-C5-C6-N7 70°; C5-C6-N7-H36 -61°; C5-C8-C9-N10 88°; C8-C9-N10-H40 80°; C2 on C3 equatorial; C6 on C5 equatorial; C9 on C8 equatorial; C23 on C22 axial; hydrogen bond N10-H···N7 2.17 Å | 0.75
4: C1-C2-C3-C4 67°; C4-C5-C6-N7 -145°; C5-C6-N7-H36 74°; C5-C8-C9-N10 -52°; C8-C9-N10-H40 -47°; C2 on C3 equatorial; C6 on C5 equatorial; C9 on C8 equatorial; C23 on C22 axial; hydrogen bond N10-H···N7 2.17 Å | 1.42
5: C1-C2-C3-C4 67°; C4-C5-C6-N7 69°; C5-C6-N7-H36 -180°; C5-C8-C9-N10 86°; C8-C9-N10-H40 90°; C2 on C3 equatorial; C6 on C5 equatorial; C9 on C8 equatorial; C23 on C22 axial; hydrogen bond N10-H···N7 2.17 Å | 1.54

COCCC(=O)C[SiH3]

1: C1-O2-C3-C4 172°; O2-C3-C4-C5 -63°; C3-C4-C5-O6 -55°; C4-C5-C7-Si8 -76° | 0.00
2: C1-O2-C3-C4 179°; O2-C3-C4-C5 -66°; C3-C4-C5-O6 -108°; C4-C5-C7-Si8 -94° | 0.48
3: C1-O2-C3-C4 178°; O2-C3-C4-C5 -64°; C3-C4-C5-O6 -79°; C4-C5-C7-Si8 82° | 0.73
4: C1-O2-C3-C4 179°; O2-C3-C4-C5 180°; C3-C4-C5-O6 5°; C4-C5-C7-Si8 93° | 0.80
5: C1-O2-C3-C4 179°; O2-C3-C4-C5 57°; C3-C4-C5-O6 -148°; C4-C5-C7-Si8 75° | 1.75

CC[C@H](C)CN

1: C1-C2-C3-C4 -63°; C2-C3-C5-N6 -173°; C3-C5-N6-H18 69° | 0.00
2: C1-C2-C3-C4 -66°; C2-C3-C5-N6 -64°; C3-C5-N6-H18 173° | 0.01
3: C1-C2-C3-C4 -63°; C2-C3-C5-N6 -174°; C3-C5-N6-H18 56° | 0.03
4: C1-C2-C3-C4 -178°; C2-C3-C5-N6 58°; C3-C5-N6-H18 -74° | 0.21
5: C1-C2-C3-C4 65°; C2-C3-C5-N6 -57°; C3-C5-N6-H18 62° | 0.55